Relaxed molecules, calculated positions (Å). Atoms in the order of the SMILES, hydrogens last

O1: at (-0.646, 2.329, -0.851)
C2: at (-0.315, 1.593, 0.046)
C3: at (-0.434, 0.083, -0.020)
C4: at (0.921, -0.515, 0.217)
C5: at (1.452, -0.784, 1.407)
Cl6: at (0.617, -0.516, 2.894)
C7: at (-1.030, -0.346, -1.341)
F8: at (-1.170, -1.725, -1.348)
H9: at (0.121, 1.985, 0.980)
H10: at (-1.096, -0.217, 0.799)
H11: at (1.536, -0.719, -0.652)
H12: at (2.438, -1.200, 1.536)
H13: at (-2.010, 0.099, -1.491)
H14: at (-0.384, -0.068, -2.173)

Bonds of each atom but hydrogen, with their lengths:
O1: C2 1.207
C2: O1 1.207, C3 1.516, H9 1.103
C3: C2 1.516, C4 1.500, C7 1.511, H10 1.095
C4: C3 1.500, C5 1.331, H11 1.084
C5: C4 1.331, Cl6 1.726, H12 1.078
Cl6: C5 1.726
C7: C3 1.511, F8 1.386, H13 1.087, H14 1.089
F8: C7 1.386

Double bonds: O1=C2, C4=C5

SMILES: O=C[C@H](/C=C\Cl)CF

C1: at (0.742, 0.697, 3.641)
C2: at (2.059, -0.027, 3.513)
O3: at (2.841, -0.088, 4.444)
C4: at (2.406, -0.671, 2.230)
C5: at (1.612, -0.679, 1.144)
C6: at (1.975, -1.359, -0.083)
C7: at (1.279, -1.355, -1.236)
C8: at (0.057, -0.594, -1.527)
C9: at (-0.958, -1.201, -2.277)
C10: at (-2.132, -0.526, -2.572)
C11: at (-2.274, 0.778, -2.123)
N12: at (-3.512, 1.503, -2.432)
O13: at (-3.610, 2.652, -2.029)
O14: at (-4.368, 0.912, -3.073)
C15: at (-1.282, 1.425, -1.404)
C16: at (-0.115, 0.733, -1.114)
H17: at (0.654, 1.085, 4.650)
H18: at (-0.090, 0.024, 3.433)
H19: at (0.689, 1.520, 2.928)
H20: at (3.373, -1.159, 2.213)
H21: at (0.646, -0.191, 1.186)
H22: at (2.875, -1.962, -0.039)
H23: at (1.629, -1.997, -2.035)
H24: at (-0.827, -2.218, -2.619)
H25: at (-2.926, -0.987, -3.136)
H26: at (-1.426, 2.448, -1.097)
H27: at (0.683, 1.237, -0.588)

Bonds of each atom but hydrogen, with their lengths:
C1: C2 1.508, H17 1.085, H18 1.090, H19 1.090
C2: C1 1.508, O3 1.217, C4 1.477
O3: C2 1.217
C4: C2 1.477, C5 1.345, H20 1.083
C5: C4 1.345, C6 1.449, H21 1.083
C6: C5 1.449, C7 1.347, H22 1.084
C7: C6 1.347, C8 1.469, H23 1.083
C8: C7 1.469, C9 1.400, C16 1.400
C9: C8 1.400, C10 1.386, H24 1.081
C10: C9 1.386, C11 1.386, H25 1.078
C11: C10 1.386, N12 1.468, C15 1.386
N12: C11 1.468, O13 1.222, O14 1.222
O13: N12 1.222
O14: N12 1.222
C15: C11 1.386, C16 1.387, H26 1.078
C16: C8 1.400, C15 1.387, H27 1.081

Double bonds: C2=O3, C4=C5, C6=C7, N12=O13
Aromatic bonds: C8:C9, C8:C16, C9:C10, C10:C11, C11:C15, C15:C16

SMILES: CC(=O)/C=C/C=C\c1ccc([N+](=O)[O-])cc1